Horse cut from silver chloride, Ag34Cl34, calculated:

Root-mean-square spreads of the atoms along three axes (Å): as cut 7.0 × 3.8 × 2.1, relaxed 4.8 × 3.0 × 2.3

Energy released: 18.8 eV, ±2%